**Electron affinities of radicals (computed, isolated molecules, 298.15 K, ±0.03 eV)**

radical,anion,electron affinity (eV)
[O]N=COC(=O)C(Cl)n1nnnc1Br,O=C(OC=N[O-])C(Cl)n1nnnc1Br,2.666
O=C(OC=NO)[C](Cl)n1nnnc1Br,O=C(OC=NO)[C-](Cl)n1nnnc1Br,3.490
O=C(OCC[N]C1CCCOC1)C1CCCSC1,O=C(OCC[N-]C1CCCOC1)C1CCCSC1,1.342
O=C(OCCNC1CCCOC1)[C]1CCCSC1,O=C(OCCNC1CCCOC1)[C-]1CCCSC1,1.989
[O]CCOC(=O)c1cc(F)cc(NCC(F)(F)F)c1,O=C(OCC[O-])c1cc(F)cc(NCC(F)(F)F)c1,2.291
O=C(OCCO)c1cc(F)cc([N]CC(F)(F)F)c1,O=C(OCCO)c1cc(F)cc([N-]CC(F)(F)F)c1,2.763
O=C(OCNO)c1cccc([CH]C(=O)c2ncn[nH]2)c1,O=C(OCNO)c1cccc([CH-]C(=O)c2ncn[nH]2)c1,3.000
O=C(Cc1cccc(C(=O)OCNO)c1)C1=NC=N[N]1,O=C(OCNO)c1cccc(CC(=O)c2ncn[n-]2)c1,4.123